Effects of one substituent (computed, gas phase, 298.15 K, ±0.5 kcal/mol)

**Bond dissociation enthalpy**

substituent: molecule, product, bond dissociation enthalpy (kcal/mol)
methoxycarbonyl: COC(=O)CC(C)C=[N+]=[N-], COC(=O)C[C](C)C=[N+]=[N-] + [H], 73.3
chloro: CC(C=[N+]=[N-])CCl, C[C](C=[N+]=[N-])CCl + [H], 73.3
formyl: CC(C=[N+]=[N-])CC=O, C[C](C=[N+]=[N-])CC=O + [H], 73.1
H: CC(C)C=[N+]=[N-], C[C](C)C=[N+]=[N-] + [H], 70.9
cyclopropyl: CC(C=[N+]=[N-])CC1CC1, C[C](C=[N+]=[N-])CC1CC1 + [H], 72.1

**Oxidation of the sulfur atom with hydrogen peroxide with OO**

substituent: molecule, product, reaction enthalpy (kcal/mol)
4-pyridyl: O=C(O)CSC(=O)Cc1ccncc1, O=C(O)CS(=O)C(=O)Cc1ccncc1 + O, -42.3
trifluoromethyl: O=C(O)CSC(=O)CC(F)(F)F, O=C(O)CS(=O)C(=O)CC(F)(F)F + O, -41.7
acetoxy: CC(=O)OCC(=O)SCC(=O)O, CC(=O)OCC(=O)S(=O)CC(=O)O + O, -41.4
H: CC(=O)SCC(=O)O, CC(=O)S(=O)CC(=O)O + O, -41.8
methoxy: COCC(=O)SCC(=O)O, COCC(=O)S(=O)CC(=O)O + O, -39.5

**Proton affinity**

substituent: molecule, product, proton affinity (kcal/mol)
methylthio: CSc1cncc(C2CC2)c1, CSc1c[nH+]cc(C2CC2)c1, 229.3
trifluoromethyl: FC(F)(F)c1cncc(C2CC2)c1, FC(F)(F)c1c[nH+]cc(C2CC2)c1, 218.8
hydroxymethyl: OCc1cncc(C2CC2)c1, OCc1c[nH+]cc(C2CC2)c1, 231.0
ethynyl: C#Cc1cncc(C2CC2)c1, C#Cc1c[nH+]cc(C2CC2)c1, 225.3
vinyl: C=Cc1cncc(C2CC2)c1, C=Cc1c[nH+]cc(C2CC2)c1, 228.9